## Geometry, calculated (isolated molecules, Å, at the energy minimum)

### N#CCC(=O)/C=C(/O)CC#N, C7H6N2O2

Rotational constants (GHz): 2.692, 0.532, 0.453

17
C7H6N2O2
C 0.5471 -1.8859 0.3418
H -0.4678 2.1223 -2.3172
N -0.7175 3.9816 0.2036
H -1.1940 -1.9875 2.0561
C -0.4394 -0.8118 0.7503
H 1.1831 2.5381 -1.8760
O -1.3156 -1.0895 1.7220
C 0.3517 -3.1058 1.1199
N 0.1143 -4.0209 1.7860
C 0.2242 2.2154 -1.4782
H 0.4439 -2.1006 -0.7204
H 1.5647 -1.5208 0.4697
C 0.4145 0.8158 -0.8836
C -0.2981 3.2114 -0.5493
H -1.2084 1.1176 0.5628
O 1.2769 0.1064 -1.3750
C -0.4795 0.4144 0.1875

### N#CCC(=O)/C=C(\O)CC#N, C7H6N2O2

Rotational constants (GHz): 1.339, 0.822, 0.518

17
C7H6N2O2
O -0.1227 0.3122 -2.3227
H -1.2512 -0.7795 -1.8192
C -1.5614 -1.5386 1.2547
H 0.4767 0.3179 0.9310
H -1.4383 -2.6160 1.1397
C 0.4044 0.6061 -1.2457
C -0.0114 0.0395 0.0109
N -0.4149 -0.7542 3.4684
O -1.6642 -1.2679 -1.0596
C -0.9218 -1.1037 2.4911
C 1.5136 1.6489 -1.2825
H -2.6333 -1.3469 1.3128
C 2.4148 1.6238 -0.1359
N 3.1224 1.5895 0.7769
H 2.0749 1.5052 -2.2033
C -1.0258 -0.8658 0.0243
H 1.0382 2.6295 -1.3409